# Proton affinities of COC1CCC(N)CC1S(C)(=O)=O (computed, isolated molecules, 298.15 K, machine-learned potential, ±2 kJ/mol)

ion formed	atom	proton affinity (kJ/mol)
COC1CCC([NH3+])CC1S(C)(=O)=O	N	963
C[OH+]C1CCC(N)CC1S(C)(=O)=O	O	879